Computed isomers (isolated molecules, 298.15 K):

C15H22ClNO4 (±0.3 kcal/mol)

isomer: enthalpy above the lowest of these (kcal/mol)
CO[C@@H]1C[C@](C)(CO)[C@@H](Oc2ccccn2)C[C@@H]1OCCl: 3.5
CO[C@@H]1C[C@@](C)(CO)[C@@H](Oc2ccccn2)C[C@@H]1OCCl: 0.7
CO[C@@H]1C[C@@](C)(CO)[C@H](Oc2ccccn2)C[C@@H]1OCCl: 0.0
CO[C@@H]1C[C@@](C)(CO)[C@@H](Oc2ccccn2)C[C@H]1OCCl: 2.0

C14H19FN4O (±0.3 kcal/mol)

C#C[C@@H]1C[C@@H]([C@@H](N)Oc2cccnn2)CCC[C@@]1(N)F: 1.8
C#C[C@@H]1C[C@H]([C@@H](N)Oc2cccnn2)CCC[C@]1(N)F: 0.0
C#C[C@@H]1C[C@@H]([C@H](N)Oc2cccnn2)CCC[C@]1(N)F: 1.7
C#C[C@@H]1C[C@@H]([C@H](N)Oc2cccnn2)CCC[C@@]1(N)F: 1.0

C11H11F2N5O2 (±0.9 kcal/mol)

CN(C/C=N/O)c1cnc2c(O)c(C(F)F)cnc2n1: 29.8
CNc1ccc(C(F)F)c(Nc2nc(C(N)=O)no2)c1: 0.0
CNc1cc(C)c(C(F)F)cc1OC(=O)c1nn[nH]n1: 21.5

C14H24O (±0.2 kcal/mol)

CO[C@@H]1CCC[C@@H]2CC[C@@H]3CCC[C@@H]3[C@@H]21: 7.2
CO[C@@H]1CCC[C@@H]2CC[C@@H]3CCC[C@H]3[C@@H]21: 0.9
CO[C@@H]1CCC[C@H]2CC[C@@H]3CCC[C@@H]3[C@@H]21: 0.0
CO[C@@H]1CCC[C@@H]2CC[C@@H]3CCC[C@@H]3[C@H]21: 1.1